## Computed conformers (gas phase, atoms numbered as in the SMILES, hydrogens last, machine-learned potential, ±0.4 kJ/mol)

### O=C(NCn1cnnc1)c1ncn[nH]1

conformer	shape	ΔE (kJ/mol)
1	O1-C2-N3-C4 -4°; C2-N3-C4-N5 -83°; N3-C4-N5-C6 80°; O1-C2-C10-N11 180°	0.0
2	O1-C2-N3-C4 173°; C2-N3-C4-N5 -89°; N3-C4-N5-C6 90°; O1-C2-C10-N11 -180°	18.9

### O=C(NNc1cc(/C=N\O)sn1)N[C@H]1CCCSC1

conformer	shape	ΔE (kJ/mol)
1	O1-C2-N3-N4 22°; C2-N3-N4-C5 62°; N3-N4-C5-C6 -161°; C6-C7-C8-N9 180°; C8-N9-O10-H24 -180°; N13 on C14 axial	0.0
2	O1-C2-N3-N4 171°; C2-N3-N4-C5 124°; N3-N4-C5-C6 -30°; C6-C7-C8-N9 1°; C8-N9-O10-H24 179°; N13 on C14 axial	2.0
3	O1-C2-N3-N4 21°; C2-N3-N4-C5 63°; N3-N4-C5-C6 -160°; C6-C7-C8-N9 180°; C8-N9-O10-H24 -180°; N13 on C14 axial	5.5
4	O1-C2-N3-N4 160°; C2-N3-N4-C5 -89°; N3-N4-C5-C6 -165°; C6-C7-C8-N9 180°; C8-N9-O10-H24 -180°	25.0

### O=C(NNc1ccco1)Oc1ncncn1

conformer	shape	ΔE (kJ/mol)
1	O1-C2-N3-N4 167°; C2-N3-N4-C5 -62°; N3-N4-C5-C6 -12°; O1-C2-O10-C11 -32°; C2-O10-C11-N12 -40°	0.0
2	O1-C2-N3-N4 169°; C2-N3-N4-C5 -65°; N3-N4-C5-C6 -18°; O1-C2-O10-C11 6°; C2-O10-C11-N12 77°	3.8
3	O1-C2-N3-N4 -177°; C2-N3-N4-C5 -78°; N3-N4-C5-C6 -17°; O1-C2-O10-C11 6°; C2-O10-C11-N12 79°	4.0
4	O1-C2-N3-N4 -161°; C2-N3-N4-C5 96°; N3-N4-C5-C6 -23°; O1-C2-O10-C11 26°; C2-O10-C11-N12 -135°	5.6
5	O1-C2-N3-N4 -172°; C2-N3-N4-C5 -130°; N3-N4-C5-C6 21°; O1-C2-O10-C11 108°; C2-O10-C11-N12 179°	6.2